**Geometry (calculated, isolated molecules, Å, at the energy minimum)**

28
C13H10F3NO
H 0.54 -0.48 -1.52
H -1.62 -3.33 -0.44
C 0.83 -1.21 0.42
O 1.76 -0.83 1.08
C -1.29 1.72 0.02
C -0.16 3.80 0.43
C -1.29 -1.17 -0.68
C 0.00 -0.37 -0.56
H -2.29 3.56 0.53
C -0.20 5.20 0.76
C -1.34 3.07 0.35
C 1.07 3.18 0.19
C 1.10 1.83 -0.14
H -0.38 -2.90 -1.61
F 0.77 -4.90 0.08
H -2.22 1.17 -0.04
C -0.08 1.09 -0.22
C 0.26 -2.64 0.43
N -0.24 6.32 1.02
F 2.17 -3.75 1.25
H -1.86 -0.93 -1.58
H 1.98 3.75 0.25
C -0.82 -2.63 -0.65
H -0.17 -2.80 1.42
C 1.32 -3.68 0.23
H -1.93 -0.98 0.19
F 2.03 -3.44 -0.88
H 2.05 1.35 -0.32
SMILES: N#Cc1ccc([C@@H]2CC[C@@H](C(F)(F)F)C2=O)cc1

49
C13H26N4O4S2
H 0.44 2.33 1.28
C -2.94 0.17 -1.34
H 2.05 -1.88 0.64
H 2.02 0.07 2.97
H 0.80 1.17 -3.03
H -1.64 -1.24 -0.43
H 0.75 -3.61 3.11
H -0.57 -0.92 -2.47
C 1.65 -0.82 2.45
H -1.51 -0.25 3.37
H -0.19 0.61 3.79
N 0.80 -0.62 -0.99
H 1.98 3.67 0.08
N -0.51 -0.31 3.51
H -0.55 -2.79 4.01
N 1.42 2.91 -0.31
H 3.23 -0.60 0.96
H -0.92 -4.17 2.95
C -1.28 0.66 0.48
C -1.58 -0.20 -0.74
H -4.29 -0.42 -2.93
C -0.29 -3.29 3.09
C -0.11 1.13 -2.42
H 2.01 -0.74 -2.73
C 2.18 -0.88 1.02
C 1.74 -1.32 -1.85
S 2.38 1.54 -0.23
H -3.18 -1.69 -2.44
O -0.24 3.25 -2.98
H 2.66 -1.53 -1.31
O 0.40 1.60 1.90
O 2.89 1.26 -1.54
O 3.28 1.79 0.85
H 1.30 -2.27 -2.16
H -1.32 1.71 0.18
H -2.05 0.52 1.24
C -3.27 -0.62 -2.60
H -2.97 1.23 -1.55
N -0.84 2.16 -2.29
C 0.08 0.44 1.15
C 0.14 -0.67 2.27
H 1.91 -1.70 3.03
C 1.25 0.05 0.18
C -0.40 -0.16 -1.70
H 1.13 3.12 -1.26
H -3.69 -0.04 -0.58
H -2.61 -0.35 -3.43
H -0.91 3.94 -2.89
S -0.63 -2.22 1.68
SMILES: CC[C@@H]1C[C@@]2(O)[C@@](N)(SC)CC[C@@]2(S(N)(=O)=O)N(C)[C@@H]1/C=N/O

49
C13H26N4O4S2
H -0.45 -1.65 1.09
H 0.52 1.92 0.91
C -0.15 -0.58 -1.34
N -2.34 -2.19 -0.56
H -0.99 3.28 1.08
H -2.08 4.20 0.02
S -0.12 3.44 -1.18
C 1.01 -0.12 1.41
C -0.53 0.67 -0.48
H 0.46 -0.81 3.36
H 0.54 1.38 4.53
H 0.41 -0.66 -3.46
H -2.33 1.08 0.00
C 0.68 0.98 0.39
C 0.47 0.02 -2.61
C 1.01 1.25 3.55
N -2.32 2.01 -1.54
O 2.83 -3.68 2.65
C 1.35 -2.63 1.41
H -2.48 -1.48 0.15
O -2.58 -0.63 -2.47
H 2.07 1.06 3.71
H 0.78 -3.47 -1.33
H 1.04 -3.65 1.17
C -0.27 1.34 -2.87
H -0.56 4.92 0.58
H 0.92 2.20 3.02
H -0.70 0.30 2.64
H 2.35 -2.77 -0.86
H -2.76 1.27 -2.09
O -1.16 -2.64 -2.66
H 1.56 -2.28 -2.36
H 2.09 -0.13 1.55
H 1.52 0.20 -2.39
N 2.32 -2.45 2.21
H -2.54 2.91 -1.95
N 0.77 -1.43 -0.63
H -1.84 -3.00 -0.24
C 0.60 -1.47 0.82
C 1.38 -2.55 -1.32
H -1.08 1.19 -3.58
S -1.64 -1.54 -1.89
C -1.04 4.00 0.27
H 1.54 1.15 -0.27
O -1.66 0.46 0.36
C -0.87 1.82 -1.53
H 0.40 2.08 -3.30
H 3.54 -3.41 3.24
C 0.36 0.11 2.78
SMILES: CC[C@@H]1C[C@@]2(O)[C@@](N)(SC)CC[C@@]2(S(N)(=O)=O)N(C)[C@H]1/C=N/O

49
C13H26N4O4S2
C -0.88 -1.23 3.72
H 0.57 -1.77 1.22
O 2.78 0.65 -1.40
N -2.60 -0.76 -1.56
C -0.18 2.65 0.32
C -1.54 -1.13 -2.17
H -0.09 1.76 -3.24
O 1.78 0.35 1.42
H 0.36 3.54 0.02
H 3.47 3.28 -0.10
H 0.80 2.63 2.25
H -1.60 -1.94 -2.90
C 1.53 -3.73 -0.55
H -2.02 0.57 0.58
O 1.84 2.86 -1.92
H -0.98 -1.27 0.55
C -0.21 -0.51 -1.87
H 1.48 -4.77 -0.87
H -0.17 -1.98 3.37
C 0.49 -2.88 -1.28
H -1.13 -1.43 4.76
C 0.59 -1.40 -0.91
C 0.41 1.35 -0.29
N 2.85 2.57 0.28
H 1.39 -3.71 0.53
O -3.70 -1.53 -1.97
H 2.54 -3.37 -0.76
H -1.21 2.74 -0.04
C -0.19 2.43 1.83
C -0.53 0.94 1.94
C -0.81 1.75 -2.42
H 0.64 -2.99 -2.36
H -1.78 1.44 -2.80
H 0.35 -0.46 -2.82
H -0.51 -3.26 -1.06
H 3.31 1.90 0.88
N -0.42 0.84 -1.35
S 2.08 1.82 -0.97
H -0.90 2.77 -2.05
H -0.92 3.05 2.35
N -1.89 0.63 1.58
H 1.68 0.16 2.37
H 1.63 -1.11 -0.98
H -4.42 -1.16 -1.46
H -1.78 -1.25 3.11
C 0.10 -1.11 0.50
S -0.18 0.43 3.66
H -2.52 1.33 1.96
C 0.46 0.32 0.90
SMILES: CC[C@@H]1C[C@@]2(O)[C@](S(N)(=O)=O)(CC[C@]2(N)SC)N(C)[C@@H]1/C=N/O

36
C11H18N4O2S
H 1.64 0.48 0.30
O -2.27 -0.29 1.05
N 1.83 -2.92 -3.20
C 0.23 2.51 1.54
H -3.03 0.26 2.90
C -0.42 0.32 -0.28
C 0.94 1.01 -0.35
C -4.05 -1.44 2.08
N 1.74 -0.36 -2.26
C 1.51 0.98 -1.76
H -1.84 2.33 0.94
H -4.79 -0.85 1.53
H 0.82 1.47 -2.45
S 3.52 -4.62 -3.05
N 3.91 -3.25 -2.30
H -1.12 0.81 -0.97
H 0.91 2.02 2.24
H 1.81 2.92 0.13
C 2.89 -2.44 -2.48
H 1.04 -0.85 -2.78
H 2.46 1.51 -1.79
H -1.53 1.85 2.61
H -0.34 -0.73 -0.59
H -3.83 -2.33 1.50
H 0.19 3.01 -0.55
C -1.13 1.81 1.59
O 3.77 -0.60 -1.25
H -0.36 -0.18 1.80
C 0.83 2.45 0.14
C -2.80 -0.64 2.31
C -1.01 0.37 1.11
H 0.13 3.54 1.87
H -4.49 -1.74 3.03
N 2.03 -4.14 -3.59
C 2.86 -1.04 -1.92
H -2.06 -1.22 2.87
SMILES: CCO[C@@H]1CCC[C@H](CNC(=O)c2nnsn2)C1

21
C8H11NO
H 1.79 2.19 2.77
H -3.27 -1.11 -1.98
N 2.53 1.57 2.47
H 2.57 2.37 0.56
C -1.57 1.28 -1.98
C -1.33 0.35 -1.24
H -1.76 2.09 -2.63
H 0.29 1.23 0.64
C -1.04 -0.77 -0.35
C 1.29 -0.50 -0.06
H 2.24 -1.00 -0.21
O 0.28 -1.27 -0.54
C 2.47 1.38 1.02
H 3.35 0.81 0.72
H -3.63 -2.85 -1.45
C -1.96 -1.95 -0.56
H -1.14 -0.43 0.68
H -1.70 -2.81 0.04
C -3.01 -1.97 -1.37
H 2.36 0.69 2.93
C 1.23 0.70 0.52
SMILES: C#C[C@@H](C=C)O/C=C/CN